Conformers (calculated, isolated molecules, atoms numbered as in the SMILES, hydrogens last, ±0.4 kJ/mol)

**ONc1nccs1**

| conformer | shape | relative energy (kJ/mol) |
| --- | --- | --- |
| 1 | H8-O1-N2-C3 -125°; O1-N2-C3-N4 -153° | 0.0 |
| 2 | H8-O1-N2-C3 0°; O1-N2-C3-N4 10°; hydrogen bond O1-H···N4 1.97 Å | 8.7 |
| 3 | H8-O1-N2-C3 58°; O1-N2-C3-N4 -154° | 11.6 |

11
ONc1nccs1 conformer 1, 0.0 kJ/mol
O -1.976 1.653 0.359
N -1.747 0.396 -0.260
C -0.408 0.025 -0.136
N 0.173 -0.758 -0.990
C 1.446 -1.048 -0.552
C 1.816 -0.476 0.622
S 0.528 0.489 1.239
H -2.685 1.461 0.978
H -1.978 0.491 -1.242
H 2.072 -1.688 -1.153
H 2.759 -0.544 1.135

11
ONc1nccs1 conformer 2, 8.7 kJ/mol
O -0.804 0.909 2.355
N -1.454 0.291 1.259
C -0.561 -0.010 0.242
N 0.724 0.075 0.405
C 1.371 -0.347 -0.739
C 0.571 -0.743 -1.757
S -1.089 -0.611 -1.293
H 0.127 0.945 2.071
H -2.181 0.926 0.954
H 2.448 -0.336 -0.765
H 0.848 -1.100 -2.733

11
ONc1nccs1 conformer 3, 11.6 kJ/mol
O 1.967 1.772 -0.432
N 1.187 0.866 -1.176
C 0.224 0.215 -0.418
N -0.250 -0.950 -0.736
C -1.260 -1.287 0.139
C -1.525 -0.387 1.119
S -0.488 0.981 0.961
H 2.379 1.267 0.282
H 1.776 0.206 -1.669
H -1.765 -2.231 0.013
H -2.245 -0.452 1.916

**CC[C@H](C)[C@@H]1CCSc2c(CN)ccc(OC)c2C1**

| conformer | shape | relative energy (kJ/mol) |
| --- | --- | --- |
| 1 | C1-C2-C3-C4 -59°; C2-C3-C5-C6 -160°; C9-C10-C11-N12 -78°; C10-C11-N12-H36 64°; C14-C15-O16-C17 -1° | 0.0 |
| 2 | C1-C2-C3-C4 -61°; C2-C3-C5-C6 -162°; C9-C10-C11-N12 -173°; C10-C11-N12-H36 70°; C14-C15-O16-C17 0° | 0.3 |
| 3 | C1-C2-C3-C4 -174°; C2-C3-C5-C6 47°; C9-C10-C11-N12 -70°; C10-C11-N12-H36 -49°; C14-C15-O16-C17 -2° | 1.4 |
| 4 | C1-C2-C3-C4 67°; C2-C3-C5-C6 -51°; C9-C10-C11-N12 -71°; C10-C11-N12-H36 68°; C14-C15-O16-C17 -1° | 3.0 |
| 5 | C1-C2-C3-C4 -56°; C2-C3-C5-C6 -41°; C9-C10-C11-N12 -171°; C10-C11-N12-H36 -172°; C14-C15-O16-C17 -3° | 5.7 |

**C#CCO/C=C/C=O**

| conformer | shape | relative energy (kJ/mol) |
| --- | --- | --- |
| 1 | C2-C3-O4-C5 72°; C3-O4-C5-C6 -1°; C5-C6-C7-O8 -179° | 0.0 |
| 2 | C2-C3-O4-C5 -180°; C3-O4-C5-C6 0°; C5-C6-C7-O8 180° | 1.8 |
| 3 | C2-C3-O4-C5 -64°; C3-O4-C5-C6 -177°; C5-C6-C7-O8 -179° | 6.6 |
| 4 | C2-C3-O4-C5 -73°; C3-O4-C5-C6 2°; C5-C6-C7-O8 0° | 7.5 |
| 5 | C2-C3-O4-C5 -180°; C3-O4-C5-C6 0°; C5-C6-C7-O8 -1° | 9.4 |

14
C#CCO/C=C/C=O conformer 1, 0.0 kJ/mol
C 1.730 0.507 2.167
C 1.720 0.152 1.017
C 1.716 -0.271 -0.382
O 0.758 -1.294 -0.644
C -0.531 -0.923 -0.647
C -1.052 0.292 -0.410
C -2.498 0.443 -0.502
O -3.090 1.486 -0.324
H 1.732 0.818 3.183
H 2.675 -0.710 -0.644
H 1.530 0.582 -1.037
H -1.168 -1.764 -0.885
H -0.469 1.160 -0.141
H -3.052 -0.480 -0.753

14
C#CCO/C=C/C=O conformer 2, 1.8 kJ/mol
C -0.945 -0.042 3.726
C -0.719 -0.167 2.550
C -0.459 -0.352 1.131
O 0.249 0.790 0.648
C 0.557 0.768 -0.653
C 0.291 -0.188 -1.560
C 0.737 0.029 -2.930
O 0.563 -0.755 -3.838
H -1.141 0.076 4.762
H -1.397 -0.457 0.581
H 0.142 -1.249 0.967
H 1.087 1.669 -0.936
H -0.230 -1.107 -1.341
H 1.265 0.985 -3.107

14
C#CCO/C=C/C=O conformer 3, 6.6 kJ/mol
C -0.614 2.571 -1.562
C -1.140 1.545 -1.216
C -1.754 0.287 -0.793
O -1.203 -0.208 0.427
C 0.100 -0.534 0.369
C 0.752 -1.068 1.409
C 2.161 -1.394 1.249
O 2.856 -1.888 2.112
H -0.156 3.481 -1.862
H -2.812 0.430 -0.593
H -1.649 -0.464 -1.577
H 0.607 -0.334 -0.571
H 0.266 -1.265 2.353
H 2.585 -1.158 0.255

14
C#CCO/C=C/C=O conformer 4, 7.5 kJ/mol
C 1.054 2.035 -1.666
C 1.238 0.904 -1.299
C 1.479 -0.470 -0.860
O 0.317 -1.289 -0.946
C -0.641 -1.080 -0.033
C -0.669 -0.159 0.943
C -1.821 -0.127 1.850
O -2.771 -0.882 1.799
H 0.885 3.032 -1.993
H 2.208 -0.945 -1.510
H 1.860 -0.482 0.163
H -1.459 -1.777 -0.150
H 0.104 0.582 1.079
H -1.784 0.658 2.623

**C#CCO/C=C\C=O**

| conformer | shape | relative energy (kJ/mol) |
| --- | --- | --- |
| 1 | C2-C3-O4-C5 -65°; C3-O4-C5-C6 -178°; C5-C6-C7-O8 179° | 0.0 |
| 2 | C2-C3-O4-C5 67°; C3-O4-C5-C6 -175°; C5-C6-C7-O8 -179° | 0.0 |
| 3 | C2-C3-O4-C5 178°; C3-O4-C5-C6 177°; C5-C6-C7-O8 -180° | 5.0 |
| 4 | C2-C3-O4-C5 -76°; C3-O4-C5-C6 -1°; C5-C6-C7-O8 -175° | 11.7 |
| 5 | C2-C3-O4-C5 -179°; C3-O4-C5-C6 0°; C5-C6-C7-O8 -180° | 14.0 |

14
C#CCO/C=C\C=O conformer 1, 0.0 kJ/mol
C -1.572 -0.604 2.692
C -1.086 0.243 1.987
C -0.479 1.251 1.119
O -0.215 0.755 -0.191
C 0.708 -0.229 -0.245
C 1.098 -0.785 -1.401
C 0.568 -0.390 -2.703
O 0.945 -0.882 -3.748
H -2.011 -1.349 3.309
H -1.157 2.088 0.980
H 0.445 1.624 1.566
H 1.115 -0.550 0.707
H 1.846 -1.563 -1.376
H -0.206 0.392 -2.697

14
C#CCO/C=C\C=O conformer 2, 0.0 kJ/mol
C -1.589 -2.240 -1.487
C -0.502 -1.754 -1.310
C 0.806 -1.147 -1.070
O 0.702 0.136 -0.459
C 0.220 0.118 0.803
C -0.038 1.240 1.491
C 0.138 2.579 0.936
O -0.087 3.593 1.568
H -2.548 -2.666 -1.650
H 1.418 -1.804 -0.449
H 1.326 -0.979 -2.009
H 0.060 -0.864 1.234
H -0.396 1.156 2.505
H 0.489 2.632 -0.105

14
C#CCO/C=C\C=O conformer 3, 5.0 kJ/mol
C 2.244 -2.765 -0.017
C 1.637 -1.838 0.452
C 0.914 -0.724 1.047
O 0.090 -0.122 0.049
C -0.659 0.903 0.506
C -1.452 1.630 -0.293
C -1.575 1.395 -1.730
O -2.289 2.064 -2.451
H 2.776 -3.583 -0.435
H 0.292 -1.080 1.871
H 1.619 0.015 1.434
H -0.587 1.105 1.570
H -2.031 2.432 0.138
H -0.979 0.566 -2.140

14
C#CCO/C=C\C=O conformer 4, 11.7 kJ/mol
C -0.985 -0.823 2.267
C -0.867 0.097 1.500
C -0.729 1.213 0.568
O -1.226 0.903 -0.728
C -0.510 0.113 -1.545
C 0.682 -0.504 -1.425
C 1.660 -0.595 -0.338
O 2.728 -1.152 -0.502
H -1.090 -1.636 2.942
H -1.333 2.051 0.905
H 0.310 1.541 0.500
H -1.049 0.006 -2.476
H 0.991 -1.041 -2.312
H 1.417 -0.173 0.644

**C[C@H]1CC[C@H](N)[C@H](S)O1**

| conformer | shape | relative energy (kJ/mol) |
| --- | --- | --- |
| 1 | C4-C5-N6-H19 174°; C5-C7-S8-H22 158°; C1 on C2 equatorial; N6 on C5 equatorial; S8 on C7 axial | 0.0 |
| 2 | C4-C5-N6-H19 171°; C5-C7-S8-H22 -51°; C1 on C2 equatorial; N6 on C5 equatorial; S8 on C7 axial | 1.8 |
| 3 | C4-C5-N6-H19 168°; C5-C7-S8-H22 156° | 20.2 |
| 4 | C4-C5-N6-H19 166°; C5-C7-S8-H22 -56° | 21.1 |
| 5 | C4-C5-N6-H19 177°; C5-C7-S8-H22 -65° | 25.3 |

**C[C@H]1CC[C@@H](N)[C@H](S)O1**

| conformer | shape | relative energy (kJ/mol) |
| --- | --- | --- |
| 1 | C4-C5-N6-H19 -56°; C5-C7-S8-H22 -66°; C1 on C2 axial; N6 on C5 equatorial; S8 on C7 equatorial | 0.0 |
| 2 | C4-C5-N6-H19 -64°; C5-C7-S8-H22 166° | 4.1 |
| 3 | C4-C5-N6-H19 176°; C5-C7-S8-H22 165°; C1 on C2 axial; N6 on C5 equatorial; S8 on C7 equatorial | 4.8 |
| 4 | C4-C5-N6-H19 50°; C5-C7-S8-H22 41° | 11.4 |